Computed reaction thermochemistry (gas phase, 298.15 K, machine-learned potential, ±0.5 kcal/mol):

reaction	heat of reaction (kcal/mol)
CSCC=CN + Cl -> CSCC(Cl)CN	-10.2
CSCC=CN + O -> CSCC(O)CN	-6.6
CSCC=CN + [H][H] -> CSCCCN	-22.1
CSCC=CN + ClCl -> NC=CCSCCl + Cl	-29.2